Relaxed molecules: calculated positions (Å); atoms in the order of the SMILES, hydrogens last

Positions:
C1 1.586 -0.625 2.275
C2 0.728 -0.503 1.036
C3 -0.290 0.621 1.137
P4 -1.284 0.909 -0.398
C5 -2.399 2.202 0.276
C6 -2.411 -0.535 -0.310
O7 1.630 -0.211 -0.061
C8 1.415 -0.842 -1.214
O9 0.598 -1.712 -1.398
C10 2.322 -0.336 -2.306
O11 2.183 -1.110 -3.465
H12 0.959 -0.839 3.140
H13 2.309 -1.431 2.163
H14 2.123 0.305 2.455
H15 0.234 -1.448 0.816
H16 0.237 1.552 1.362
H17 -0.961 0.408 1.975
H18 -1.838 3.121 0.441
H19 -2.865 1.894 1.214
H20 -3.181 2.414 -0.453
H21 -2.853 -0.648 0.681
H22 -1.863 -1.439 -0.574
H23 -3.211 -0.405 -1.038
H24 2.054 0.708 -2.488
H25 3.353 -0.362 -1.953
H26 1.426 -1.687 -3.310

Bonds of each atom but hydrogen, with their lengths:
C1: C2 1.512, H12 1.090, H13 1.089, H14 1.089
C2: C1 1.512, C3 1.520, O7 1.450, H15 1.089
C3: C2 1.520, P4 1.851, H16 1.093, H17 1.094
P4: C3 1.851, C5 1.836, C6 1.834
C5: P4 1.836, H18 1.089, H19 1.092, H20 1.090
C6: P4 1.834, H21 1.091, H22 1.090, H23 1.089
O7: C2 1.450, C8 1.332
C8: O7 1.332, O9 1.208, C10 1.507
O9: C8 1.208
C10: C8 1.507, O11 1.401, H24 1.093, H25 1.090
O11: C10 1.401, H26 0.964

Double bond: C8=O9

SMILES: C[C@@H](CP(C)C)OC(=O)CO


Positions:
N1 -1.901 1.441 0.892
C2 -1.044 2.006 0.361
C3 0.066 2.663 -0.328
C4 1.333 1.797 -0.294
N5 1.720 1.554 1.086
C6 1.025 0.503 -1.048
O7 0.911 0.535 -2.266
N8 0.867 -0.589 -0.281
C9 0.334 -1.821 -0.832
C10 -1.165 -1.964 -0.590
C11 -1.515 -2.273 0.857
O12 -1.012 -1.314 1.776
H13 0.251 3.628 0.143
H14 -0.216 2.834 -1.365
H15 2.084 2.316 -0.894
H16 2.615 1.085 1.127
H17 1.814 2.424 1.593
H18 0.778 -0.443 0.715
H19 0.548 -1.806 -1.897
H20 0.868 -2.661 -0.384
H21 -1.667 -1.051 -0.915
H22 -1.546 -2.780 -1.211
H23 -2.597 -2.376 0.964
H24 -1.062 -3.221 1.148
H25 -1.490 -0.488 1.643

Bonds of each atom but hydrogen, with their lengths:
N1: C2 1.156
C2: N1 1.156, C3 1.462
C3: C2 1.462, C4 1.535, H13 1.090, H14 1.088
C4: C3 1.535, N5 1.454, C6 1.529, H15 1.092
N5: C4 1.454, H16 1.011, H17 1.011
C6: C4 1.529, O7 1.224, N8 1.344
O7: C6 1.224
N8: C6 1.344, C9 1.451, H18 1.011
C9: N8 1.451, C10 1.525, H19 1.086, H20 1.092
C10: C9 1.525, C11 1.520, H21 1.091, H22 1.094
C11: C10 1.520, O12 1.420, H23 1.092, H24 1.090
O12: C11 1.420, H25 0.964

Double bond: C6=O7
Triple bond: N1#C2

SMILES: N#CC[C@@H](N)C(=O)NCCCO


Positions:
O1 1.865 0.771 -1.745
C2 1.264 -0.173 -1.309
O3 1.397 -1.428 -1.722
C4 0.258 -0.069 -0.164
N5 0.151 1.294 0.234
N6 0.337 1.593 1.580
O7 0.600 2.753 1.817
O8 0.185 0.692 2.380
O9 -0.960 -0.579 -0.694
C10 -1.854 -1.053 0.207
F11 -1.320 -1.983 0.996
F12 -2.338 -0.096 0.991
F13 -2.849 -1.588 -0.470
H14 2.042 -1.429 -2.442
H15 0.582 -0.676 0.679
H16 0.639 1.974 -0.336

Bonds of each atom but hydrogen, with their lengths:
O1: C2 1.201
C2: O1 1.201, O3 1.328, C4 1.528
O3: C2 1.328, H14 0.967
C4: C2 1.528, N5 1.424, O9 1.423, H15 1.088
N5: C4 1.424, N6 1.391, H16 1.013
N6: N5 1.391, O7 1.213, O8 1.214
O7: N6 1.213
O8: N6 1.214
O9: C4 1.423, C10 1.355
C10: O9 1.355, F11 1.331, F12 1.328, F13 1.317
F11: C10 1.331
F12: C10 1.328
F13: C10 1.317

Double bonds: O1=C2, N6=O7

SMILES: O=C(O)[C@@H](N[N+](=O)[O-])OC(F)(F)F


Positions:
C1 -1.354 2.204 -1.949
O2 -1.714 1.234 -0.966
C3 -0.702 0.508 -0.465
C4 -1.218 -0.444 0.588
C5 -1.118 0.129 1.956
C6 -2.038 0.591 2.839
C7 -1.309 1.036 3.990
C8 -0.003 0.810 3.715
O9 0.137 0.257 2.478
N10 0.484 0.691 -0.878
C11 1.555 -0.087 -0.327
O12 2.243 -0.759 -1.392
C13 1.631 -1.865 -1.850
C14 2.348 -2.431 -3.036
O15 0.626 -2.322 -1.363
H16 -2.283 2.692 -2.224
H17 -0.647 2.919 -1.536
H18 -0.901 1.722 -2.811
H19 -0.676 -1.386 0.515
H20 -2.265 -0.636 0.373
H21 -3.102 0.613 2.686
H22 -1.705 1.462 4.894
H23 0.907 0.970 4.261
H24 1.258 -0.825 0.414
H25 2.299 0.581 0.097
H26 2.031 -3.455 -3.196
H27 3.425 -2.375 -2.898
H28 2.092 -1.834 -3.911

Bonds of each atom but hydrogen, with their lengths:
C1: O2 1.427, H16 1.085, H17 1.087, H18 1.087
O2: C1 1.427, C3 1.342
C3: O2 1.342, C4 1.510, N10 1.269
C4: C3 1.510, C5 1.487, H19 1.089, H20 1.086
C5: C4 1.487, C6 1.356, O9 1.365
C6: C5 1.356, C7 1.433, H21 1.075
C7: C6 1.433, C8 1.354, H22 1.075
C8: C7 1.354, O9 1.362, H23 1.073
O9: C5 1.365, C8 1.362
N10: C3 1.269, C11 1.434
C11: N10 1.434, O12 1.435, H24 1.087, H25 1.086
O12: C11 1.435, C13 1.344
C13: O12 1.344, C14 1.497, O15 1.207
C14: C13 1.497, H26 1.084, H27 1.087, H28 1.090
O15: C13 1.207

Double bonds: C3=N10, C13=O15
Aromatic bonds: C5:C6, C5:O9, C6:C7, C7:C8, C8:O9

SMILES: CO/C(Cc1ccco1)=N/COC(C)=O


Positions:
C1 -4.329 0.708 -1.139
C2 -3.178 0.357 -1.083
C3 -1.773 -0.032 -0.993
C4 -0.945 0.998 -0.210
C5 0.513 0.593 -0.127
N6 1.374 0.689 -1.061
C7 1.009 1.252 -2.347
C8 0.934 -0.011 1.175
C9 2.339 -0.612 1.338
C10 1.713 -1.722 2.212
C11 0.349 -1.399 1.565
H12 -5.347 1.006 -1.192
H13 -1.700 -1.007 -0.508
H14 -1.365 -0.149 -1.998
H15 -1.053 1.975 -0.679
H16 -1.352 1.082 0.797
H17 1.010 0.454 -3.090
H18 0.039 1.755 -2.382
H19 1.780 1.962 -2.642
H20 0.721 0.698 1.981
H21 3.111 0.016 1.773
H22 2.687 -0.996 0.381
H23 2.095 -2.733 2.102
H24 1.721 -1.449 3.266
H25 0.190 -2.008 0.675
H26 -0.543 -1.428 2.189

Bonds of each atom but hydrogen, with their lengths:
C1: C2 1.205, H12 1.062
C2: C1 1.205, C3 1.461
C3: C2 1.461, C4 1.536, H13 1.091, H14 1.091
C4: C3 1.536, C5 1.515, H15 1.089, H16 1.089
C5: C4 1.515, N6 1.274, C8 1.496
N6: C5 1.274, C7 1.451
C7: N6 1.451, H17 1.090, H18 1.093, H19 1.089
C8: C5 1.496, C9 1.537, C11 1.556, H20 1.094
C9: C8 1.537, C10 1.545, H21 1.086, H22 1.088
C10: C9 1.545, C11 1.544, H23 1.086, H24 1.089
C11: C8 1.556, C10 1.544, H25 1.090, H26 1.089

Double bond: C5=N6
Triple bond: C1#C2

SMILES: C#CCC/C(=N\C)C1CCC1


Positions:
C1 3.572 1.005 0.231
C2 2.106 0.675 0.185
C3 1.671 -0.644 0.055
C4 0.318 -0.948 -0.013
C5 -0.643 0.062 0.047
C6 -2.114 -0.285 -0.029
C7 -2.525 -0.863 -1.375
C8 -2.439 -1.225 1.111
O9 -2.906 -2.329 0.975
C10 -0.213 1.377 0.187
C11 1.143 1.680 0.253
H12 4.145 0.178 0.645
H13 3.757 1.888 0.838
H14 3.955 1.205 -0.770
H15 2.401 -1.441 0.012
H16 0.007 -1.981 -0.109
H17 -2.677 0.633 0.171
H18 -2.312 -0.150 -2.169
H19 -3.586 -1.104 -1.384
H20 -1.978 -1.782 -1.579
H21 -2.195 -0.837 2.116
H22 -0.943 2.175 0.244
H23 1.455 2.711 0.363

Bonds of each atom but hydrogen, with their lengths:
C1: C2 1.503, H12 1.088, H13 1.087, H14 1.090
C2: C1 1.503, C3 1.395, C11 1.394
C3: C2 1.395, C4 1.388, H15 1.082
C4: C3 1.388, C5 1.395, H16 1.083
C5: C4 1.395, C6 1.513, C10 1.391
C6: C5 1.513, C7 1.521, C8 1.513, H17 1.095
C7: C6 1.521, H18 1.088, H19 1.088, H20 1.089
C8: C6 1.513, O9 1.206, H21 1.105
O9: C8 1.206
C10: C5 1.391, C11 1.391, H22 1.083
C11: C2 1.394, C10 1.391, H23 1.083

Double bond: C8=O9
Aromatic bonds: C2:C3, C2:C11, C3:C4, C4:C5, C5:C10, C10:C11

SMILES: Cc1ccc([C@@H](C)C=O)cc1